Enthalpies of homolysis (computed, gas phase, 298.15 K, from a machine-learned potential, ±0.02 eV)

C=CCCCCC1CO1

bond,radicals formed,enthalpy of homolysis (eV)
C-H,[CH]=CCCCCC1CO1 + hydrogen atom ([H]),4.813
C-H,C=[C]CCCCC1CO1 + hydrogen atom ([H]),4.660
C-H,C=CCCCCC1[CH]O1 + hydrogen atom ([H]),4.492
C-H,C=CCCCC[C]1CO1 + hydrogen atom ([H]),4.448
C-C,vinyl radical ([CH]=C) + [CH2]CCCC1CO1,4.345
C-H,C=CC[CH]CCC1CO1 + hydrogen atom ([H]),4.303
C-H,C=CCC[CH]CC1CO1 + hydrogen atom ([H]),4.296
C-H,C=CCCC[CH]C1CO1 + hydrogen atom ([H]),4.216
C-C,[CH2]CCCC=C + [CH]1CO1,4.169
C-C,[CH2]CC=C + [CH2]CC1CO1,3.880
C-C,[CH2]CCC=C + [CH2]C1CO1,3.781
C-H,C=C[CH]CCCC1CO1 + hydrogen atom ([H]),3.688
C-C,allyl radical ([CH2]C=C) + [CH2]CCC1CO1,3.233

C=CCCCCC=O

bond,radicals formed,enthalpy of homolysis (eV)
C-H,[CH]=CCCCCC=O + hydrogen atom ([H]),4.817
C-H,C=[C]CCCCC=O + hydrogen atom ([H]),4.658
C-C,vinyl radical ([CH]=C) + [CH2]CCCC=O,4.354
C-H,C=CC[CH]CCC=O + hydrogen atom ([H]),4.301
C-H,C=CCC[CH]CC=O + hydrogen atom ([H]),4.288
C-H,C=CCCC[CH]C=O + hydrogen atom ([H]),3.921
C-H,C=CCCCC[C]=O + hydrogen atom ([H]),3.868
C-C,[CH2]CC=C + [CH2]CC=O,3.867
C-H,C=C[CH]CCCC=O + hydrogen atom ([H]),3.674
C-C,[CH2]CCCC=C + formyl radical ([CH]=O),3.633
C-C,[CH2]CCC=C + [CH2]C=O,3.589
C-C,allyl radical ([CH2]C=C) + [CH2]CCC=O,3.234

C=CCCCCCC

bond,radicals formed,enthalpy of homolysis (eV)
C-H,[CH]=CCCCCCC + hydrogen atom ([H]),4.817
C-H,C=[C]CCCCCC + hydrogen atom ([H]),4.673
C-H,[CH2]CCCCCC=C + hydrogen atom ([H]),4.399
C-C,vinyl radical ([CH]=C) + [CH2]CCCCC,4.345
C-H,C=CC[CH]CCCC + hydrogen atom ([H]),4.306
C-H,C=CCC[CH]CCC + hydrogen atom ([H]),4.291
C-H,C=CCCC[CH]CC + hydrogen atom ([H]),4.281
C-H,C=CCCCC[CH]C + hydrogen atom ([H]),4.279
C-C,[CH2]CCCCC=C + methyl radical ([CH3]),3.877
C-C,[CH2]CC=C + [CH2]CCC,3.861
C-C,[CH2]CCC=C + [CH2]CC,3.855
C-C,[CH2]CCCC=C + ethyl radical ([CH2]C),3.836
C-H,C=C[CH]CCCCC + hydrogen atom ([H]),3.733
C-C,allyl radical ([CH2]C=C) + [CH2]CCCC,3.229

C=CCCCCCCO

bond,radicals formed,enthalpy of homolysis (eV)
C-H,[CH]=CCCCCCCO + hydrogen atom ([H]),4.840
C-H,C=[C]CCCCCCO + hydrogen atom ([H]),4.668
O-H,C=CCCCCCC[O] + hydrogen atom ([H]),4.558
C-C,vinyl radical ([CH]=C) + [CH2]CCCCCO,4.369
C-H,C=CCCCC[CH]CO + hydrogen atom ([H]),4.340
C-H,C=CC[CH]CCCCO + hydrogen atom ([H]),4.288
C-H,C=CCCC[CH]CCO + hydrogen atom ([H]),4.241
C-H,C=CCC[CH]CCCO + hydrogen atom ([H]),4.240
C-H,C=CCCCCC[CH]O + hydrogen atom ([H]),4.159
C-O,[CH2]CCCCCC=C + hydroxyl radical ([OH]),4.102
C-C,[CH2]CC=C + [CH2]CCCO,3.892
C-C,[CH2]CCCC=C + [CH2]CO,3.886
C-C,[CH2]CCC=C + [CH2]CCO,3.882
C-C,[CH2]CCCCC=C + [CH2]O,3.761
C-H,C=C[CH]CCCCCO + hydrogen atom ([H]),3.758
C-C,allyl radical ([CH2]C=C) + [CH2]CCCCO,3.254

C=CCCCCS

bond,radicals formed,enthalpy of homolysis (eV)
C-H,[CH]=CCCCCS + hydrogen atom ([H]),4.818
C-H,C=[C]CCCCS + hydrogen atom ([H]),4.668
C-C,vinyl radical ([CH]=C) + [CH2]CCCS,4.341
C-H,C=CC[CH]CCS + hydrogen atom ([H]),4.288
C-H,C=CCC[CH]CS + hydrogen atom ([H]),4.231
C-H,C=CCCC[CH]S + hydrogen atom ([H]),4.060
C-C,[CH2]CC=C + [CH2]CS,3.831
S-H,C=CCCCC[S] + hydrogen atom ([H]),3.760
C-H,C=C[CH]CCCS + hydrogen atom ([H]),3.691
C-C,[CH2]CCC=C + [CH2]S,3.607
C-S,[CH2]CCCC=C + sulfanyl radical ([SH]),3.236
C-C,allyl radical ([CH2]C=C) + [CH2]CCS,3.224

C=CCCCO

bond,radicals formed,enthalpy of homolysis (eV)
C-H,[CH]=CCCCO + hydrogen atom ([H]),4.820
C-H,C=[C]CCCO + hydrogen atom ([H]),4.677
O-H,C=CCCC[O] + hydrogen atom ([H]),4.552
C-C,vinyl radical ([CH]=C) + [CH2]CCO,4.372
C-H,C=CC[CH]CO + hydrogen atom ([H]),4.326
C-O,[CH2]CCC=C + hydroxyl radical ([OH]),4.105
C-H,C=CCC[CH]O + hydrogen atom ([H]),4.100
C-C,[CH2]CC=C + [CH2]O,3.774
C-H,C=C[CH]CCO + hydrogen atom ([H]),3.728
C-C,allyl radical ([CH2]C=C) + [CH2]CO,3.265

C=CCCCP(C)C

bond,radicals formed,enthalpy of homolysis (eV)
C-H,[CH]=CCCCP(C)C + hydrogen atom ([H]),4.822
C-H,C=[C]CCCP(C)C + hydrogen atom ([H]),4.671
C-C,vinyl radical ([CH]=C) + [CH2]CCP(C)C,4.356
C-H,[CH2]P(C)CCCC=C + hydrogen atom ([H]),4.225
C-H,C=CC[CH]CP(C)C + hydrogen atom ([H]),4.218
C-H,C=CCC[CH]P(C)C + hydrogen atom ([H]),4.143
C-H,C=C[CH]CCP(C)C + hydrogen atom ([H]),3.704
C-C,[CH2]CC=C + [CH2]P(C)C,3.649
C-P,C=CCCC[P]C + methyl radical ([CH3]),3.226
C-C,allyl radical ([CH2]C=C) + [CH2]CP(C)C,3.171
C-P,[CH2]CCC=C + C[P]C,3.156

C=CCCCS

bond,radicals formed,enthalpy of homolysis (eV)
C-H,[CH]=CCCCS + hydrogen atom ([H]),4.811
C-H,C=[C]CCCS + hydrogen atom ([H]),4.667
C-C,vinyl radical ([CH]=C) + [CH2]CCS,4.363
C-H,C=CC[CH]CS + hydrogen atom ([H]),4.255
C-H,C=CCC[CH]S + hydrogen atom ([H]),4.096
S-H,C=CCCC[S] + hydrogen atom ([H]),3.765
C-H,C=C[CH]CCS + hydrogen atom ([H]),3.717
C-C,[CH2]CC=C + [CH2]S,3.638
C-S,[CH2]CCC=C + sulfanyl radical ([SH]),3.263
C-C,allyl radical ([CH2]C=C) + [CH2]CS,3.219